# Calculated bond lengths and angles (gas phase, atoms numbered as in the SMILES, hydrogens last)

## BrCCCC1CC1

bond	length (Å)
Br1-C2	1.953
C2-C3	1.513
C3-C4	1.525
C4-C5	1.506
C5-C6	1.501
C6-C7	1.504
C7-C5	1.505
C2-H8	1.085
C2-H9	1.085
C3-H10	1.091
C3-H11	1.095
C4-H12	1.092
C4-H13	1.093
C5-H14	1.084
C6-H15	1.079
C6-H16	1.080
C7-H17	1.080
C7-H18	1.080

angle	value (degrees)
Br1-C2-C3	111.9
C2-C3-C4	114.8
C3-C4-C5	113.5
C4-C5-C6	119.3
C4-C5-C7	120.0
C6-C5-C7	60.0
C5-C6-C7	60.1
C6-C7-C5	59.8

## OCCOCOCC(F)(F)F

bond	length (Å)
O1-C2	1.413
C2-C3	1.506
C3-O4	1.425
O4-C5	1.393
C5-O6	1.409
O6-C7	1.405
C7-C8	1.513
C8-F9	1.331
C8-F10	1.339
C8-F11	1.338
O1-H12	0.960
C2-H13	1.088
C2-H14	1.094
C3-H15	1.092
C3-H16	1.094
C5-H17	1.089
C5-H18	1.090
C7-H19	1.090
C7-H20	1.088

angle	value (degrees)
O1-C2-C3	111.6
C2-C3-O4	106.7
C3-O4-C5	113.5
O4-C5-O6	112.4
C5-O6-C7	113.9
O6-C7-C8	111.0
C7-C8-F9	112.0
C7-C8-F10	111.9
C7-C8-F11	109.8
F9-C8-F10	107.4
F9-C8-F11	107.8
F10-C8-F11	107.6

## N#Cc1ccc([C@H](C#N)CCF)cc1

bond	length (Å)
N1#C2	1.158
C2-C3	1.434
C3:C4	1.396
C4:C5	1.386
C5:C6	1.395
C6-C7	1.514
C7-C8	1.466
C8#N9	1.156
C7-C10	1.540
C10-C11	1.508
C11-F12	1.390
C6:C13	1.392
C13:C14	1.388
C14:C3	1.394
C4-H15	1.080
C5-H16	1.082
C7-H17	1.091
C10-H18	1.090
C10-H19	1.091
C11-H20	1.090
C11-H21	1.088
C13-H22	1.081
C14-H23	1.080

angle	value (degrees)
N1-C2-C3	179.8
C2-C3-C4	119.9
C2-C3-C14	119.9
C4-C3-C14	120.2
C3-C4-C5	119.6
C4-C5-C6	120.6
C5-C6-C7	118.6
C5-C6-C13	119.5
C7-C6-C13	121.9
C6-C7-C8	111.8
C6-C7-C10	110.9
C8-C7-C10	109.6
C7-C8-N9	177.5
C7-C10-C11	112.7

## Fc1ccnc(S)n1

bond	length (Å)
F1-C2	1.325
C2:C3	1.386
C3:C4	1.383
C4:N5	1.337
N5:C6	1.329
C6-S7	1.750
C6:N8	1.341
N8:C2	1.307
C3-H9	1.077
C4-H10	1.081
S7-H11	1.337

angle	value (degrees)
F1-C2-C3	119.1
F1-C2-N8	116.0
C3-C2-N8	124.9
C2-C3-C4	114.6
C3-C4-N5	123.1
C4-N5-C6	115.6
N5-C6-S7	114.9
N5-C6-N8	126.9
S7-C6-N8	118.2
C6-N8-C2	114.9